Enthalpies of isomers (computed, gas phase, 298.15 K)

**C13H24N4O2 (±0.013 eV)**

isomer: ΔH relative to the lowest isomer listed (eV)
O=C(N[C@H]1CCCNC1)N[C@H]1CCC[C@@H]2NCO[C@H]21: 0.000
O=C(N[C@H]1CCCNC1)N[C@H]1CCC[C@H]2NCO[C@@H]21: 0.051
O=C(N[C@H]1CCCNC1)N[C@@H]1CCC[C@H]2NCO[C@H]21: 0.059
O=C(N[C@H]1CCCNC1)N[C@H]1CCC[C@@H]2NCO[C@@H]21: 0.065

**C13H25N (±0.01 eV)**

CC[C@H]1CC[C@@H]2CCCC[C@@]2(NC)C1: 0.000
CC[C@H]1CC[C@@H]2CCCC[C@]2(NC)C1: 0.064
CC[C@H]1CC[C@H]2CCCC[C@]2(NC)C1: 0.135
CC[C@H]1CC[C@H]2CCCC[C@@]2(NC)C1: 0.272

**C17H25N3S (±0.013 eV)**

C[C@H](c1cnccn1)[C@H]1CSC[C@H]2N[C@@H]3CCC[C@@H]3C[C@H]12: 0.000
C[C@H](c1cnccn1)[C@H]1CSC[C@H]2N[C@@H]3CCC[C@H]3C[C@@H]12: 0.040
C[C@H](c1cnccn1)[C@H]1CSC[C@H]2N[C@H]3CCC[C@H]3C[C@H]12: 0.118
C[C@H](c1cnccn1)[C@H]1CSC[C@H]2N[C@H]3CCC[C@@H]3C[C@@H]12: 0.270

**C11H20OS (±0.01 eV)**

C1CC[C@H]2COCCCS[C@H]2CC1: 0.000
C1CC[C@H]2COCCCS[C@@H]2CC1: 0.113

**C15H20N2OS (±0.013 eV)**

O=C(N[C@H]1CSC[C@@H]2CCC[C@H]2C1)c1ccccn1: 0.000
O=C(N[C@H]1CSC[C@H]2CCC[C@@H]2C1)c1ccccn1: 0.038
O=C(N[C@H]1CSC[C@H]2CCC[C@H]2C1)c1ccccn1: 0.056
O=C(N[C@H]1CSC[C@@H]2CCC[C@@H]2C1)c1ccccn1: 0.088

**C12H17ClN2O2 (±0.03 eV)**

CC(C)(C)c1ccc(NC(=O)CNO)c(Cl)c1: 0.000
ONc1cncc([C@H](O)[C@H]2CCCC[C@@H]2Cl)c1: 0.552